**Calculated conformers (gas phase, atoms numbered as in the SMILES, hydrogens last, ±0.4 kJ/mol)**

C=Cc1nnc([C@H](C)[C@]23CC[C@@H](F)NCC[C@@H]2CCNC3)cc1N

conformer	shape	ΔE (kJ/mol)
1	C1-C2-C3-N4 22°; N5-C6-C7-C8 -131°; C6-C7-C9-C10 72°; C22-C23-N24-H51 -152°; C7 on C9 axial; C10 on C9 equatorial; C16 on C17 equatorial	0.00
2	C1-C2-C3-N4 -24°; N5-C6-C7-C8 -132°; C6-C7-C9-C10 72°; C22-C23-N24-H51 19°; C7 on C9 axial; C10 on C9 equatorial; C16 on C17 equatorial	0.43
3	C1-C2-C3-N4 -22°; N5-C6-C7-C8 -128°; C6-C7-C9-C10 -63°; C22-C23-N24-H51 151°; C7 on C9 axial; C10 on C9 equatorial; C16 on C17 equatorial	11.15
4	C1-C2-C3-N4 -153°; N5-C6-C7-C8 -126°; C6-C7-C9-C10 61°; C22-C23-N24-H51 -155°; C7 on C9 axial; C10 on C9 equatorial; C16 on C17 equatorial	12.14
5	C1-C2-C3-N4 -23°; N5-C6-C7-C8 -133°; C6-C7-C9-C10 -66°; C22-C23-N24-H51 151°; C7 on C9 axial; C10 on C9 equatorial; C16 on C17 equatorial	14.93

C=Cc1nnc([C@H](C)[C@@]23CC[C@H](F)NCC[C@H]2CCNC3)cc1N

conformer	shape	ΔE (kJ/mol)
1	C1-C2-C3-N4 154°; N5-C6-C7-C8 44°; C6-C7-C9-C10 58°; C22-C23-N24-H51 155°; C7 on C9 axial; C10 on C9 equatorial; C16 on C17 equatorial	0.00
2	C1-C2-C3-N4 -154°; N5-C6-C7-C8 43°; C6-C7-C9-C10 56°; C22-C23-N24-H51 -154°; C7 on C9 axial; C10 on C9 equatorial; C16 on C17 equatorial	1.11
3	C1-C2-C3-N4 -155°; N5-C6-C7-C8 -132°; C6-C7-C9-C10 -158°; C22-C23-N24-H51 -22°; C7 on C9 axial; C10 on C9 equatorial; C16 on C17 equatorial	2.20
4	C1-C2-C3-N4 153°; N5-C6-C7-C8 -133°; C6-C7-C9-C10 -164°; C22-C23-N24-H51 154°; C7 on C9 axial; C10 on C9 equatorial; C16 on C17 equatorial	9.76

CC(=O)c1cc(/N=N\c2cc(N(C(C)=O)C(C)(C)C)ncn2)sn1

conformer	shape	ΔE (kJ/mol)
1	C1-C2-C4-C5 -179°; C5-C6-N7-N8 170°; N7-N8-C9-C10 -102°; C10-C11-N12-C13 -98°; C11-N12-C13-C14 12°	0.00
2	C1-C2-C4-C5 -178°; C5-C6-N7-N8 -48°; N7-N8-C9-C10 -74°; C10-C11-N12-C13 84°; C11-N12-C13-C14 -9°	1.00
3	C1-C2-C4-C5 178°; C5-C6-N7-N8 138°; N7-N8-C9-C10 -79°; C10-C11-N12-C13 -109°; C11-N12-C13-C14 13°	1.44

C[C@H](CO)CCC(N)=O

conformer	shape	ΔE (kJ/mol)
1	C1-C2-C3-O4 174°; C2-C3-O4-H16 79°; C1-C2-C5-C6 62°; C2-C5-C6-C7 79°; C5-C6-C7-N8 -157°; hydrogen bond O4-H···O9 1.92 Å	0.00
2	C1-C2-C3-O4 174°; C2-C3-O4-H16 82°; C1-C2-C5-C6 -165°; C2-C5-C6-C7 -112°; C5-C6-C7-N8 -129°; hydrogen bond O4-H···O9 1.85 Å	6.15
3	C1-C2-C3-O4 171°; C2-C3-O4-H16 84°; C1-C2-C5-C6 -168°; C2-C5-C6-C7 -109°; C5-C6-C7-N8 -119°; hydrogen bond O4-H···O9 1.82 Å	6.30
4	C1-C2-C3-O4 -66°; C2-C3-O4-H16 68°; C1-C2-C5-C6 -169°; C2-C5-C6-C7 -80°; C5-C6-C7-N8 -21°; hydrogen bond N8-H···O4 2.07 Å	12.26
5	C1-C2-C3-O4 -68°; C2-C3-O4-H16 179°; C1-C2-C5-C6 179°; C2-C5-C6-C7 54°; C5-C6-C7-N8 75°	13.08

O=C(NCCc1ccccc1)C1CCSCC1

conformer	shape	ΔE (kJ/mol)
1	O1-C2-N3-C4 7°; C2-N3-C4-C5 75°; N3-C4-C5-C6 57°; C4-C5-C6-C7 74°; O1-C2-C12-C13 -67°; C2 on C12 equatorial	0.00
2	O1-C2-N3-C4 -7°; C2-N3-C4-C5 -70°; N3-C4-C5-C6 -55°; C4-C5-C6-C7 -70°; O1-C2-C12-C13 90°; C2 on C12 equatorial	0.50
3	O1-C2-N3-C4 -8°; C2-N3-C4-C5 -75°; N3-C4-C5-C6 -56°; C4-C5-C6-C7 110°; O1-C2-C12-C13 99°; C2 on C12 axial	2.13
4	O1-C2-N3-C4 7°; C2-N3-C4-C5 75°; N3-C4-C5-C6 56°; C4-C5-C6-C7 -105°; O1-C2-C12-C13 -104°; C2 on C12 equatorial	3.42
5	O1-C2-N3-C4 1°; C2-N3-C4-C5 79°; N3-C4-C5-C6 -175°; C4-C5-C6-C7 81°; O1-C2-C12-C13 58°; C2 on C12 equatorial	4.92

C=Cc1nnccc1OC(F)(F)F

conformer	shape	ΔE (kJ/mol)
1	C1-C2-C3-N4 0°; C7-C8-O9-C10 -1°; C8-O9-C10-F11 -61°	0.00
2	C1-C2-C3-N4 4°; C7-C8-O9-C10 -81°; C8-O9-C10-F11 -176°	2.80
3	C1-C2-C3-N4 179°; C7-C8-O9-C10 0°; C8-O9-C10-F11 -61°	4.19
4	C1-C2-C3-N4 -167°; C7-C8-O9-C10 -78°; C8-O9-C10-F11 -54°	7.83